Computed geometry (gas phase, Å, at the energy minimum)

**C[C@H](Sc1nsc(OC#N)n1)c1ncccn1, C9H7N5OS2**

Rotational constants (GHz): 1.061, 0.168, 0.152

24
C[C@H](Sc1nsc(OC#N)n1)c1ncccn1 C9H7N5OS2
C 2.775 -0.120 2.942
N 1.878 0.500 2.175
C 2.851 -1.502 3.029
N -1.487 0.053 -3.051
C 0.011 0.409 0.655
N 1.026 -1.624 1.507
S -1.773 2.568 -2.892
C -1.044 0.525 -1.830
H 3.450 0.516 3.500
N -2.574 -1.164 -6.095
C -2.480 -0.162 -5.526
O -2.420 1.023 -4.977
S -0.404 -0.674 -0.746
H -1.652 -0.160 1.909
C 1.935 -2.221 2.279
H -1.953 1.269 0.901
H 1.921 -3.303 2.289
H 3.587 -1.992 3.648
C 1.049 -0.291 1.488
C -1.903 1.073 -3.712
H 0.447 1.319 0.250
N -1.119 1.811 -1.569
H -0.910 1.398 2.325
C -1.211 0.749 1.502

**C[C@H]([N+](=O)[O-])C(C)(C)[C@H](Nc1onnc1Cl)S(N)(=O)=O, C8H14ClN5O5S**

Rotational constants (GHz): 0.411, 0.224, 0.190

34
C[C@H]([N+](=O)[O-])C(C)(C)[C@H](Nc1onnc1Cl)S(N)(=O)=O C8H14ClN5O5S
C 0.346 0.423 -0.084
C -0.275 0.155 1.314
C -2.183 -1.202 0.098
O 2.840 0.679 0.674
H 1.434 -1.341 -0.371
H -3.243 -1.427 0.200
H -0.354 0.994 -0.693
C 0.545 -0.934 -2.108
N -0.216 -0.661 -4.193
O -3.364 1.371 1.836
H 3.192 1.005 -1.769
H -0.534 2.282 1.790
H 2.178 2.332 -2.052
O -0.305 -0.183 -2.775
N 0.671 -0.809 -0.764
H 0.860 1.532 2.553
H 0.235 -1.973 1.487
N -2.589 1.041 0.954
C 1.135 -1.817 -2.972
C -0.171 1.366 2.250
O 1.516 2.772 0.324
N 2.289 1.428 -1.617
C 0.409 -1.031 2.004
Cl 2.306 -2.994 -2.612
N 0.619 -1.586 -4.207
H -2.107 -0.553 2.151
H 0.020 -1.127 3.017
H -0.760 1.167 3.145
H 1.482 -0.858 2.073
S 1.856 1.437 -0.039
H -2.013 -0.800 -0.898
O -2.420 1.648 -0.095
H -1.624 -2.127 0.207
C -1.775 -0.210 1.173

**C[C@H]([N+](=O)[O-])C(C)(C)[C@@H](Nc1onnc1Cl)S(N)(=O)=O, C8H14ClN5O5S**

Rotational constants (GHz): 0.394, 0.241, 0.197

34
C[C@H]([N+](=O)[O-])C(C)(C)[C@@H](Nc1onnc1Cl)S(N)(=O)=O C8H14ClN5O5S
C -2.423 0.327 0.422
Cl 4.501 -0.278 -0.983
N 4.062 2.396 -1.096
H -2.998 0.197 1.336
H 1.174 0.103 -3.521
N 0.493 -1.943 1.465
H 1.641 -0.645 -0.353
C -1.920 -2.173 1.721
C 2.239 1.260 -0.631
O 1.902 2.533 -0.667
H -0.816 -2.025 -0.124
H -2.010 -1.671 2.680
C -0.950 -0.012 0.687
H -0.245 1.633 -0.491
H -1.046 0.369 2.820
N 0.551 0.753 -3.067
O 0.605 -1.894 2.675
H -1.686 -3.220 1.905
C 3.578 1.144 -0.896
O 1.384 -2.304 0.700
H 0.166 1.460 -3.675
O -0.383 -1.387 -2.234
H -2.511 1.367 0.112
C -0.513 0.742 1.947
N 1.321 0.315 -0.317
H -2.872 -2.127 1.199
S -0.587 0.027 -2.149
C -0.837 -1.554 0.855
C -0.086 0.555 -0.476
O -1.845 0.625 -2.459
H -0.753 1.799 1.830
H -2.863 -0.286 -0.361
H 0.554 0.650 2.136
N 3.172 3.262 -0.989

**C[C@H]([N+](=O)[O-])[P@@](C)c1ccccc1, C9H12NO2P**

Rotational constants (GHz): 1.230, 0.529, 0.481

25
C[C@H]([N+](=O)[O-])[P@@](C)c1ccccc1 C9H12NO2P
H 1.744 -1.745 -1.587
H 1.430 3.179 -1.461
H 0.744 0.835 -1.697
C -1.452 -1.167 0.431
C 1.249 0.919 1.658
H 1.214 0.278 2.531
H -1.816 -3.214 0.908
C 1.622 2.250 1.791
H -3.236 -2.370 0.275
H -1.682 -0.764 1.414
H 1.982 4.102 0.766
C 0.995 1.217 -0.717
P 0.409 -1.357 0.363
H 0.121 -1.221 -2.100
H -1.943 -2.856 -0.822
N -1.941 -0.121 -0.518
C 1.380 2.547 -0.586
C 0.922 0.390 0.406
H 0.392 -2.869 -1.513
O -2.139 0.997 -0.068
O -2.070 -0.432 -1.697
H 1.868 2.647 2.766
C -2.158 -2.485 0.176
C 0.677 -1.826 -1.386
C 1.689 3.066 0.666

**C[C@H]([Si](C)(C)[C@@H]1C[C@H](S(N)(=O)=O)C1)S(N)(=O)=O, C8H20N2O4S2Si**

Rotational constants (GHz): 0.507, 0.323, 0.249

37
C[C@H]([Si](C)(C)[C@@H]1C[C@H](S(N)(=O)=O)C1)S(N)(=O)=O C8H20N2O4S2Si
S 1.650 2.194 -1.423
O 0.905 1.174 -2.110
S -2.054 0.372 -0.866
H -1.786 0.363 2.315
N -2.063 0.808 -2.438
H 1.760 -0.443 2.264
H 0.733 -3.060 2.284
H -0.783 -3.047 -1.253
O 2.781 2.795 -2.050
C 2.359 -0.020 0.183
H -0.295 3.033 -0.722
H 3.125 2.077 0.349
C -0.910 -0.969 -0.684
H -2.374 -2.577 -0.639
H 3.358 -0.343 0.465
H 2.084 -0.512 -0.747
H 0.222 1.870 1.109
H 1.602 1.947 2.210
H 1.051 -3.192 0.556
C 0.297 -2.914 1.294
C 2.213 1.523 0.142
H -0.541 -3.603 1.195
O -1.517 1.507 -0.162
C 1.307 -0.085 1.335
H -2.444 -1.265 2.202
C -1.528 -0.695 2.365
H 0.970 4.194 -0.689
H -1.164 -0.917 3.370
H -0.061 -0.664 -1.300
H -2.534 0.139 -3.029
C 1.208 1.468 1.316
C -1.528 -2.253 -1.241
H -1.138 1.071 -2.763
O -3.364 -0.098 -0.552
N 0.577 3.372 -1.119
Si -0.236 -1.132 1.100
H -1.879 -2.117 -2.265

**C[C@H](c1[nH]c(F)c2c1CCC2)[C@@H]1CCSC1, C13H18FNS**

Rotational constants (GHz): 0.804, 0.327, 0.263

34
C[C@H](c1[nH]c(F)c2c1CCC2)[C@@H]1CCSC1 C13H18FNS
C -1.218 -0.170 -0.354
H -1.100 -2.098 0.619
H -3.384 1.775 -1.177
C -1.593 0.660 0.896
H -1.377 0.054 1.782
H 1.200 -2.088 1.491
N 0.714 0.893 -1.533
H 4.603 -0.430 -0.305
F 2.729 1.673 -2.381
H -1.505 -2.186 -1.094
H -2.724 -1.677 0.079
C 3.730 -1.040 -0.528
H -1.757 0.253 -1.207
C -3.067 1.071 0.866
H 3.403 -1.210 1.597
H 1.503 -2.947 -0.014
H 0.213 1.895 0.776
H -0.951 2.394 2.015
H 3.768 -2.765 0.853
H 0.173 1.695 -1.815
C 1.337 -0.819 -0.287
C 3.236 -1.825 0.712
H -4.026 2.859 0.058
C -3.212 2.179 -0.181
C 2.074 0.798 -1.620
H 4.000 -1.723 -1.336
C -0.845 1.983 1.012
H -3.727 0.235 0.635
C 2.505 -0.254 -0.880
C 0.238 -0.104 -0.688
C 1.712 -2.023 0.532
H -3.352 1.458 1.845
C -1.667 -1.619 -0.179
S -1.633 3.101 -0.190